**Bond strengths, calculated (isolated molecules, 298.15 K, ±1.9 kJ/mol)**

COCC(=N)OCN

| bond | radicals formed | bond dissociation enthalpy (kJ/mol) |
| --- | --- | --- |
| N-H | COCC(=N)OC[NH] + hydrogen atom ([H]) | 439.3 |
| N-H | COCC(=[N])OCN + hydrogen atom ([H]) | 422.8 |
| C-O | COC[C]=N + NC[O] | 421.5 |
| C-H | COCC(=N)O[CH]N + hydrogen atom ([H]) | 413.9 |
| C-H | [CH2]OCC(=N)OCN + hydrogen atom ([H]) | 405.6 |
| C-N | [CH2]OC(=N)COC + amino radical ([NH2]) | 385.6 |
| C-C | [CH2]OC + N=[C]OCN | 376.6 |
| C-H | CO[CH]C(=N)OCN + hydrogen atom ([H]) | 369.1 |
| C-O | methyl radical ([CH3]) + N=C(C[O])OCN | 351.0 |
| C-O | COCC(=N)[O] + [CH2]N | 345.2 |
| C-O | methoxy radical (C[O]) + [CH2]C(=N)OCN | 332.7 |

COCOC(C)=N

| bond | radicals formed | bond dissociation enthalpy (kJ/mol) |
| --- | --- | --- |
| N-H | COCOC(C)=[N] + hydrogen atom ([H]) | 410.8 |
| C-H | CO[CH]OC(C)=N + hydrogen atom ([H]) | 409.6 |
| C-H | [CH2]OCOC(C)=N + hydrogen atom ([H]) | 408.6 |
| C-H | [CH2]C(=N)OCOC + hydrogen atom ([H]) | 402.8 |
| C-C | COCO[C]=N + methyl radical ([CH3]) | 396.8 |
| C-O | COC[O] + C[C]=N | 396.3 |
| C-O | methoxy radical (C[O]) + [CH2]OC(C)=N | 370.9 |
| C-O | methyl radical ([CH3]) + CC(=N)OC[O] | 344.3 |
| C-O | [CH2]OC + CC(=N)[O] | 336.3 |

CSCOC(C)=N

| bond | radicals formed | bond dissociation enthalpy (kJ/mol) |
| --- | --- | --- |
| N-H | CSCOC(C)=[N] + hydrogen atom ([H]) | 410.2 |
| C-H | [CH2]C(=N)OCSC + hydrogen atom ([H]) | 402.9 |
| C-C | CSCO[C]=N + methyl radical ([CH3]) | 397.9 |
| C-O | CSC[O] + C[C]=N | 397.2 |
| C-H | [CH2]SCOC(C)=N + hydrogen atom ([H]) | 397.2 |
| C-H | CS[CH]OC(C)=N + hydrogen atom ([H]) | 393.6 |
| C-S | methyl radical ([CH3]) + CC(=N)OC[S] | 303.6 |
| C-S | C[S] + [CH2]OC(C)=N | 299.4 |
| C-O | [CH2]SC + CC(=N)[O] | 298.9 |

N#CCOC(=N)CBr

| bond | radicals formed | bond dissociation enthalpy (kJ/mol) |
| --- | --- | --- |
| C-C | [C]#N + [CH2]OC(=N)CBr | 480.9 |
| N-H | [N]=C(CBr)OCC#N + hydrogen atom ([H]) | 426.0 |
| C-O | N#CC[O] + N=[C]CBr | 421.0 |
| C-C | N#CCO[C]=N + [CH2]Br | 392.2 |
| C-H | N#CCOC(=N)[CH]Br + hydrogen atom ([H]) | 387.8 |
| C-H | N#C[CH]OC(=N)CBr + hydrogen atom ([H]) | 379.1 |
| C-O | [CH2]C#N + N=C([O])CBr | 294.8 |
| C-Br | [CH2]C(=N)OCC#N + bromine atom ([Br]) | 261.3 |

N=C(CC=O)OCO

| bond | radicals formed | bond dissociation enthalpy (kJ/mol) |
| --- | --- | --- |
| O-H | N=C(CC=O)OC[O] + hydrogen atom ([H]) | 453.4 |
| C-O | [CH2]OC(=N)CC=O + hydroxyl radical ([OH]) | 426.3 |
| N-H | [N]=C(CC=O)OCO + hydrogen atom ([H]) | 423.6 |
| C-O | N=[C]CC=O + [O]CO | 411.5 |
| C-H | N=C(CC=O)O[CH]O + hydrogen atom ([H]) | 408.0 |
| C-H | N=C(C[C]=O)OCO + hydrogen atom ([H]) | 376.1 |
| C-H | N=C([CH]C=O)OCO + hydrogen atom ([H]) | 370.3 |
| C-C | N=[C]OCO + [CH2]C=O | 364.2 |
| C-O | N=C([O])CC=O + [CH2]O | 358.9 |
| C-C | [CH2]C(=N)OCO + formyl radical ([CH]=O) | 318.9 |

N=C(CCl)OCN

| bond | radicals formed | bond dissociation enthalpy (kJ/mol) |
| --- | --- | --- |
| N-H | [NH]COC(=N)CCl + hydrogen atom ([H]) | 439.9 |
| N-H | [N]=C(CCl)OCN + hydrogen atom ([H]) | 425.8 |
| C-O | N=[C]CCl + NC[O] | 425.2 |
| C-H | N=C(CCl)O[CH]N + hydrogen atom ([H]) | 414.3 |
| C-N | [CH2]OC(=N)CCl + amino radical ([NH2]) | 387.2 |
| C-H | N=C([CH]Cl)OCN + hydrogen atom ([H]) | 384.2 |
| C-C | N=[C]OCN + [CH2]Cl | 379.3 |
| C-O | N=C([O])CCl + [CH2]N | 344.1 |
| C-Cl | [CH2]C(=N)OCN + chlorine atom ([Cl]) | 323.0 |